Conformers (calculated, isolated molecules, atoms numbered as in the SMILES, hydrogens last, ±0.4 kJ/mol)

CC#CCC(O)(O)CC(=O)O

conformer: shape | energy above the lowest (kJ/mol)
1: C3-C4-C5-O6 68°; C4-C5-O6-H17 173°; C4-C5-O7-H18 56°; C4-C5-C8-C9 -178°; C5-C8-C9-O10 35°; hydrogen bond O6-H···O10 1.96 Å | 0.0
2: C3-C4-C5-O6 173°; C4-C5-O6-H17 78°; C4-C5-O7-H18 168°; C4-C5-C8-C9 -178°; C5-C8-C9-O10 37°; hydrogen bond O7-H···O10 1.92 Å | 1.4
3: C3-C4-C5-O6 -54°; C4-C5-O6-H17 53°; C4-C5-O7-H18 176°; C4-C5-C8-C9 171°; C5-C8-C9-O10 -129° | 8.1
4: C3-C4-C5-O6 -54°; C4-C5-O6-H17 55°; C4-C5-O7-H18 65°; C4-C5-C8-C9 -66°; C5-C8-C9-O10 -14°; hydrogen bond O7-H···O10 2.06 Å | 8.3
5: C3-C4-C5-O6 65°; C4-C5-O6-H17 69°; C4-C5-O7-H18 69°; C4-C5-C8-C9 -64°; C5-C8-C9-O10 -17°; hydrogen bond O7-H···O10 2.03 Å | 9.6

C#CCNC(=O)[C@H](S)CC(N)=O

1: C2-C3-N4-C5 -118°; C3-N4-C5-O6 -4°; N4-C5-C7-S8 -11°; C5-C7-S8-H18 -90°; C5-C7-C9-C10 63°; hydrogen bond N11-H···O6 2.23 Å | 0.0
2: C2-C3-N4-C5 -179°; C3-N4-C5-O6 -5°; N4-C5-C7-S8 -21°; C5-C7-S8-H18 -71°; C5-C7-C9-C10 55° | 2.7
3: C2-C3-N4-C5 159°; C3-N4-C5-O6 -4°; N4-C5-C7-S8 -21°; C5-C7-S8-H18 -71°; C5-C7-C9-C10 57° | 2.8
4: C2-C3-N4-C5 -174°; C3-N4-C5-O6 6°; N4-C5-C7-S8 -138°; C5-C7-S8-H18 -39°; C5-C7-C9-C10 -72°; hydrogen bond N4-H···O12 2.20 Å | 5.4
5: C2-C3-N4-C5 -172°; C3-N4-C5-O6 -7°; N4-C5-C7-S8 -85°; C5-C7-S8-H18 -58°; C5-C7-C9-C10 -68°; hydrogen bond N11-H···O6 2.24 Å | 6.7

C=C[C@H](S/C=C/NC(C)=O)C(=O)O

1: C1-C2-C3-S4 -110°; C2-C3-S4-C5 -58°; C3-S4-C5-C6 118°; C5-C6-N7-C8 -180°; C6-N7-C8-C9 178° | 0.0
2: C1-C2-C3-S4 -111°; C2-C3-S4-C5 -57°; C3-S4-C5-C6 117°; C5-C6-N7-C8 178°; C6-N7-C8-C9 -178° | 0.0
3: C1-C2-C3-S4 -111°; C2-C3-S4-C5 -58°; C3-S4-C5-C6 116°; C5-C6-N7-C8 178°; C6-N7-C8-C9 -179° | 0.1
4: C1-C2-C3-S4 -107°; C2-C3-S4-C5 -46°; C3-S4-C5-C6 -89°; C5-C6-N7-C8 -172°; C6-N7-C8-C9 -1° | 5.4
5: C1-C2-C3-S4 -109°; C2-C3-S4-C5 66°; C3-S4-C5-C6 117°; C5-C6-N7-C8 178°; C6-N7-C8-C9 -179° | 5.9

C=C[C@H](S/C=C\NC(C)=O)C(=O)O

1: C1-C2-C3-S4 -110°; C2-C3-S4-C5 -173°; C3-S4-C5-C6 99°; C5-C6-N7-C8 -174°; C6-N7-C8-C9 174° | 0.0
2: C1-C2-C3-S4 101°; C2-C3-S4-C5 168°; C3-S4-C5-C6 98°; C5-C6-N7-C8 -179°; C6-N7-C8-C9 175°; hydrogen bond N7-H···O12 2.22 Å | 1.7
3: C1-C2-C3-S4 113°; C2-C3-S4-C5 -20°; C3-S4-C5-C6 -78°; C5-C6-N7-C8 -179°; C6-N7-C8-C9 -180°; hydrogen bond N7-H···O12 1.96 Å | 2.4
4: C1-C2-C3-S4 -108°; C2-C3-S4-C5 75°; C3-S4-C5-C6 94°; C5-C6-N7-C8 -179°; C6-N7-C8-C9 179° | 8.7